Calculated enthalpies of homolysis (gas phase, 298.15 K, ±1.9 kJ/mol):

**CC#CC=NCC(C)=O**

| bond | radicals formed | enthalpy of homolysis (kJ/mol) |
| --- | --- | --- |
| C-C | methyl radical ([CH3]) + [C]#CC=NCC(C)=O | 531.5 |
| C-C | [C]#CC + [CH]=NCC(C)=O | 522.7 |
| C-N | CC#CC=[N] + [CH2]C(C)=O | 296.1 |
| C-C | [CH2]N=CC#CC + acetyl radical (C[C]=O) | 279.1 |
| C-C | CC#CC=NC[C]=O + methyl radical ([CH3]) | 354.6 |
| C-H | [CH2]C#CC=NCC(C)=O + hydrogen atom ([H]) | 373.0 |
| C-H | CC#C[C]=NCC(C)=O + hydrogen atom ([H]) | 394.4 |
| C-H | CC#CC=N[CH]C(C)=O + hydrogen atom ([H]) | 326.1 |
| C-H | [CH2]C(=O)CN=CC#CC + hydrogen atom ([H]) | 400.6 |

**CC#CCN=CCCl**

| bond | radicals formed | enthalpy of homolysis (kJ/mol) |
| --- | --- | --- |
| C-C | methyl radical ([CH3]) + [C]#CCN=CCCl | 527.2 |
| C-C | [C]#CC + [CH2]N=CCCl | 459.5 |
| C-N | [CH2]C#CC + [N]=CCCl | 262.9 |
| C-C | [CH]=NCC#CC + [CH2]Cl | 367.8 |
| C-Cl | [CH2]C=NCC#CC + chlorine atom ([Cl]) | 302.6 |
| C-H | [CH2]C#CCN=CCCl + hydrogen atom ([H]) | 381.2 |
| C-H | CC#C[CH]N=CCCl + hydrogen atom ([H]) | 329.9 |
| C-H | CC#CCN=[C]CCl + hydrogen atom ([H]) | 415.8 |
| C-H | CC#CCN=C[CH]Cl + hydrogen atom ([H]) | 365.2 |

**CC(=O)C=NCS**

| bond | radicals formed | enthalpy of homolysis (kJ/mol) |
| --- | --- | --- |
| C-C | methyl radical ([CH3]) + O=[C]C=NCS | 354.7 |
| C-C | acetyl radical (C[C]=O) + [CH]=NCS | 348.9 |
| C-N | CC(=O)C=[N] + [CH2]S | 287.2 |
| C-S | [CH2]N=CC(C)=O + sulfanyl radical ([SH]) | 244.6 |
| C-H | [CH2]C(=O)C=NCS + hydrogen atom ([H]) | 400.6 |
| C-H | CC(=O)[C]=NCS + hydrogen atom ([H]) | 404.1 |
| C-H | CC(=O)C=N[CH]S + hydrogen atom ([H]) | 322.6 |
| S-H | CC(=O)C=NC[S] + hydrogen atom ([H]) | 365.9 |

**CC(=O)CN=CC#N**

| bond | radicals formed | enthalpy of homolysis (kJ/mol) |
| --- | --- | --- |
| C-C | methyl radical ([CH3]) + N#CC=NC[C]=O | 358.4 |
| C-C | acetyl radical (C[C]=O) + [CH2]N=CC#N | 275.6 |
| C-N | [CH2]C(C)=O + [N]=CC#N | 301.7 |
| C-C | [CH]=NCC(C)=O + [C]#N | 483.0 |
| C-H | [CH2]C(=O)CN=CC#N + hydrogen atom ([H]) | 402.4 |
| C-H | CC(=O)[CH]N=CC#N + hydrogen atom ([H]) | 333.3 |
| C-H | CC(=O)CN=[C]C#N + hydrogen atom ([H]) | 405.9 |

**CC(=O)CN=CCN**

| bond | radicals formed | enthalpy of homolysis (kJ/mol) |
| --- | --- | --- |
| C-C | methyl radical ([CH3]) + NCC=NC[C]=O | 357.1 |
| C-C | acetyl radical (C[C]=O) + [CH2]N=CCN | 299.4 |
| C-N | [CH2]C(C)=O + [N]=CCN | 288.2 |
| C-C | [CH]=NCC(C)=O + [CH2]N | 352.1 |
| C-N | [CH2]C=NCC(C)=O + amino radical ([NH2]) | 312.4 |
| C-H | [CH2]C(=O)CN=CCN + hydrogen atom ([H]) | 400.9 |
| C-H | CC(=O)[CH]N=CCN + hydrogen atom ([H]) | 344.3 |
| C-H | CC(=O)CN=[C]CN + hydrogen atom ([H]) | 407.7 |
| C-H | CC(=O)CN=C[CH]N + hydrogen atom ([H]) | 314.0 |
| N-H | CC(=O)CN=CC[NH] + hydrogen atom ([H]) | 419.7 |

**CC(=O)CN=CN(C)C**

| bond | radicals formed | enthalpy of homolysis (kJ/mol) |
| --- | --- | --- |
| C-C | methyl radical ([CH3]) + CN(C)C=NC[C]=O | 355.1 |
| C-C | acetyl radical (C[C]=O) + [CH2]N=CN(C)C | 299.7 |
| C-N | [CH2]C(C)=O + CN(C)C=[N] | 312.0 |
| C-N | [CH]=NCC(C)=O + C[N]C | 387.0 |
| C-N | C[N]C=NCC(C)=O + methyl radical ([CH3]) | 334.7 |
| C-H | [CH2]C(=O)CN=CN(C)C + hydrogen atom ([H]) | 400.5 |
| C-H | CC(=O)[CH]N=CN(C)C + hydrogen atom ([H]) | 326.2 |
| C-H | CC(=O)CN=[C]N(C)C + hydrogen atom ([H]) | 417.8 |
| C-H | [CH2]N(C)C=NCC(C)=O + hydrogen atom ([H]) | 384.2 |

**CC(=O)NC=NCN**

| bond | radicals formed | enthalpy of homolysis (kJ/mol) |
| --- | --- | --- |
| C-C | methyl radical ([CH3]) + NCN=CN[C]=O | 381.4 |
| C-N | acetyl radical (C[C]=O) + [NH]C=NCN | 380.0 |
| C-N | CC([NH])=O + [CH]=NCN | 432.3 |
| C-N | CC(=O)NC=[N] + [CH2]N | 320.0 |
| C-N | [CH2]N=CNC(C)=O + amino radical ([NH2]) | 319.7 |
| C-H | [CH2]C(=O)NC=NCN + hydrogen atom ([H]) | 410.3 |
| N-H | CC(=O)[N]C=NCN + hydrogen atom ([H]) | 445.9 |
| C-H | CC(=O)N[C]=NCN + hydrogen atom ([H]) | 426.1 |
| C-H | CC(=O)NC=N[CH]N + hydrogen atom ([H]) | 343.7 |
| N-H | CC(=O)NC=NC[NH] + hydrogen atom ([H]) | 426.9 |

**CC(C)(C)CN=CCN**

| bond | radicals formed | enthalpy of homolysis (kJ/mol) |
| --- | --- | --- |
| C-C | methyl radical ([CH3]) + C[C](C)CN=CCN | 371.2 |
| C-C | tert-butyl radical (C[C](C)C) + [CH2]N=CCN | 321.7 |
| C-N | [CH2]C(C)(C)C + [N]=CCN | 322.0 |
| C-C | [CH]=NCC(C)(C)C + [CH2]N | 348.4 |
| C-N | [CH2]C=NCC(C)(C)C + amino radical ([NH2]) | 313.4 |
| C-H | [CH2]C(C)(C)CN=CCN + hydrogen atom ([H]) | 429.3 |
| C-H | CC(C)(C)[CH]N=CCN + hydrogen atom ([H]) | 368.1 |
| C-H | CC(C)(C)CN=[C]CN + hydrogen atom ([H]) | 404.6 |
| C-H | CC(C)(C)CN=C[CH]N + hydrogen atom ([H]) | 316.8 |
| N-H | CC(C)(C)CN=CC[NH] + hydrogen atom ([H]) | 418.5 |